Electron affinities of radicals (calculated, gas phase, 298.15 K, ±2 kJ/mol)

{"radical": "N[CH]C(N)=O", "anion": "N[CH-]C(N)=O", "electron_affinity_kj_per_mol": 81.8}
{"radical": "[NH]CC(N)=O", "anion": "[NH-]CC(N)=O", "electron_affinity_kj_per_mol": 134.8}
{"radical": "CN(C)C1CC[C](C(=O)O)CC1", "anion": "CN(C)C1CC[C-](C(=O)O)CC1", "electron_affinity_kj_per_mol": 158.6}
{"radical": "[O]N=CC1(F)CCCC1", "anion": "[O-]N=CC1(F)CCCC1", "electron_affinity_kj_per_mol": 177.7}
{"radical": "[NH]C(=O)CN", "anion": "[NH-]C(=O)CN", "electron_affinity_kj_per_mol": 285.0}
{"radical": "COC(=O)c1cccc(S(=O)(=O)NC[S])c1", "anion": "COC(=O)c1cccc(S(=O)(=O)NC[S-])c1", "electron_affinity_kj_per_mol": 292.5}
{"radical": "CN(C)C1CCC(C([O])=O)CC1", "anion": "CN(C)C1CCC(C(=O)[O-])CC1", "electron_affinity_kj_per_mol": 335.1}
{"radical": "COC(=O)c1cccc(S(=O)(=O)[N]CS)c1", "anion": "COC(=O)c1cccc(S(=O)(=O)[N-]CS)c1", "electron_affinity_kj_per_mol": 339.4}